Conformers, computed (isolated molecules, atoms numbered as in the SMILES, hydrogens last, machine-learned potential, ±0.1 kcal/mol)

**COC(=O)[C@@H]1CCc2nc(C(=O)Nc3ccccc3O)ncc2C1**

conformer: shape | energy above the lowest (kcal/mol)
1: C1-O2-C3-O4 -1°; O2-C3-C5-C6 -75°; N9-C10-C11-O12 5°; C10-C11-N13-C14 -174°; C11-N13-C14-C15 145°; hydrogen bond N13-H···N21 2.11 Å; hydrogen bond O20-H···O12 1.67 Å | 0.00
2: C1-O2-C3-O4 0°; O2-C3-C5-C6 -171°; N9-C10-C11-O12 3°; C10-C11-N13-C14 -174°; C11-N13-C14-C15 144°; hydrogen bond N13-H···N21 2.11 Å; hydrogen bond O20-H···O12 1.67 Å | 0.51
3: C1-O2-C3-O4 0°; O2-C3-C5-C6 -166°; N9-C10-C11-O12 -175°; C10-C11-N13-C14 -173°; C11-N13-C14-C15 145°; hydrogen bond N13-H···N9 2.11 Å; hydrogen bond O20-H···O12 1.67 Å | 0.71
4: C1-O2-C3-O4 1°; O2-C3-C5-C6 133°; N9-C10-C11-O12 3°; C10-C11-N13-C14 -174°; C11-N13-C14-C15 145°; hydrogen bond N13-H···N21 2.10 Å; hydrogen bond O20-H···O12 1.67 Å | 0.78
5: C1-O2-C3-O4 0°; O2-C3-C5-C6 -57°; N9-C10-C11-O12 0°; C10-C11-N13-C14 -178°; C11-N13-C14-C15 -1°; hydrogen bond N13-H···N21 2.12 Å | 3.10

**COC(=O)[C@@H]1CCc2ncncc2[C@@H](/N=C/c2cccc(Br)c2)C1**

1: C1-O2-C3-O4 1°; O2-C3-C5-C6 -161°; C13-C14-N15-C16 -119°; N15-C16-C17-C18 180° | 0.00
2: C1-O2-C3-O4 -1°; O2-C3-C5-C6 169°; C13-C14-N15-C16 -125°; N15-C16-C17-C18 -1° | 0.07
3: C1-O2-C3-O4 0°; O2-C3-C5-C6 -166°; C13-C14-N15-C16 -120°; N15-C16-C17-C18 -1° | 0.10
4: C1-O2-C3-O4 -1°; O2-C3-C5-C6 -69°; C13-C14-N15-C16 -134°; N15-C16-C17-C18 177° | 1.82
5: C1-O2-C3-O4 1°; O2-C3-C5-C6 -144°; C13-C14-N15-C16 -125°; N15-C16-C17-C18 0° | 2.36

**COC(=O)[C@@H]1CCc2oc(O[C@@H](NO)[C@H]3CCCS3)nc21**

1: C1-O2-C3-O4 2°; O2-C3-C5-C6 -162°; O9-C10-O11-C12 -174°; C10-O11-C12-N13 122°; O11-C12-N13-O14 75° | 0.00
2: C1-O2-C3-O4 -1°; O2-C3-C5-C6 54°; O9-C10-O11-C12 -173°; C10-O11-C12-N13 129°; O11-C12-N13-O14 -63° | 0.55
3: C1-O2-C3-O4 -1°; O2-C3-C5-C6 59°; O9-C10-O11-C12 175°; C10-O11-C12-N13 66°; O11-C12-N13-O14 54°; hydrogen bond N13-H···N20 2.27 Å | 0.71
4: C1-O2-C3-O4 3°; O2-C3-C5-C6 -160°; O9-C10-O11-C12 172°; C10-O11-C12-N13 126°; O11-C12-N13-O14 -62° | 1.38
5: C1-O2-C3-O4 2°; O2-C3-C5-C6 -156°; O9-C10-O11-C12 172°; C10-O11-C12-N13 73°; O11-C12-N13-O14 55° | 1.68

**COC(=O)[C@@H]1CCc2oc(O[C@H](NO)[C@@H]3CCCS3)nc21**

1: C1-O2-C3-O4 2°; O2-C3-C5-C6 -163°; O9-C10-O11-C12 126°; C10-O11-C12-N13 35°; O11-C12-N13-O14 59°; hydrogen bond O14-H···N20 1.97 Å | 0.00
2: C1-O2-C3-O4 0°; O2-C3-C5-C6 -114°; O9-C10-O11-C12 176°; C10-O11-C12-N13 -157°; O11-C12-N13-O14 60° | 0.55
3: C1-O2-C3-O4 -1°; O2-C3-C5-C6 56°; O9-C10-O11-C12 168°; C10-O11-C12-N13 -130°; O11-C12-N13-O14 63° | 0.92
4: C1-O2-C3-O4 2°; O2-C3-C5-C6 -158°; O9-C10-O11-C12 -173°; C10-O11-C12-N13 -74°; O11-C12-N13-O14 -55° | 1.90
5: C1-O2-C3-O4 -2°; O2-C3-C5-C6 57°; O9-C10-O11-C12 -176°; C10-O11-C12-N13 -128°; O11-C12-N13-O14 63° | 2.30

**COC(=O)[C@@H]1CCc2oc(O[C@H](NO)[C@H]3CCCS3)nc21**

1: C1-O2-C3-O4 -1°; O2-C3-C5-C6 64°; O9-C10-O11-C12 -172°; C10-O11-C12-N13 -73°; O11-C12-N13-O14 -56° | 0.00
2: C1-O2-C3-O4 3°; O2-C3-C5-C6 -163°; O9-C10-O11-C12 171°; C10-O11-C12-N13 -110°; O11-C12-N13-O14 60° | 1.10
3: C1-O2-C3-O4 2°; O2-C3-C5-C6 -159°; O9-C10-O11-C12 178°; C10-O11-C12-N13 -154°; O11-C12-N13-O14 67° | 1.59
4: C1-O2-C3-O4 3°; O2-C3-C5-C6 -162°; O9-C10-O11-C12 126°; C10-O11-C12-N13 53°; O11-C12-N13-O14 64°; hydrogen bond N13-H···N20 2.17 Å | 2.15
5: C1-O2-C3-O4 3°; O2-C3-C5-C6 -163°; O9-C10-O11-C12 169°; C10-O11-C12-N13 36°; O11-C12-N13-O14 61°; hydrogen bond N13-H···N20 2.08 Å | 2.91

**COC(=O)[C@@H]1CN(C(C)(C)C)Cc2cc(C(N)=O)ncc21**

1: C1-O2-C3-O4 2°; O2-C3-C5-C6 133°; C6-N7-C8-C9 -70°; C14-C15-C16-N17 179°; C15-C16-N17-H40 179° | 0.00
2: C1-O2-C3-O4 -3°; O2-C3-C5-C6 -50°; C6-N7-C8-C9 174°; C14-C15-C16-N17 -179°; C15-C16-N17-H40 1° | 0.23
3: C1-O2-C3-O4 2°; O2-C3-C5-C6 -150°; C6-N7-C8-C9 -52°; C14-C15-C16-N17 180°; C15-C16-N17-H40 0° | 1.44
4: C1-O2-C3-O4 -1°; O2-C3-C5-C6 61°; C6-N7-C8-C9 69°; C14-C15-C16-N17 179°; C15-C16-N17-H40 0° | 1.69